Calculated enthalpies of isomers (isolated molecules, 298.15 K)

**C17H23NS (±0.013 eV)**

isomer	ΔH relative to the lowest isomer listed (eV)
Sc1ccccc1/C=N/[C@H]1CC[C@H]2CCCC[C@@H]2C1	0.283
Sc1ccccc1/C=N/[C@H]1CC[C@@H]2CCCC[C@@H]2C1	0.126
Sc1ccccc1/C=N/[C@H]1CC[C@H]2CCCC[C@H]2C1	0.117
Sc1ccccc1/C=N/[C@H]1CC[C@@H]2CCCC[C@H]2C1	0.000

**C12H22N2OS (±0.011 eV)**

isomer	ΔH relative to the lowest isomer listed (eV)
C1C[C@H](NC[C@@H]2C[C@H]3CNCS[C@H]3C2)CO1	0.083
C1C[C@H](NC[C@H]2C[C@H]3CNCS[C@H]3C2)CO1	0.035
C1C[C@H](NC[C@H]2C[C@H]3CNCS[C@@H]3C2)CO1	0.015
C1C[C@H](NC[C@H]2C[C@@H]3CNCS[C@H]3C2)CO1	0.000

**C6H8ClN (±0.016 eV)**

isomer	ΔH relative to the lowest isomer listed (eV)
C#CCCC(=N)CCl	0.174
CC#CCC(=N)CCl	0.000

**C8H16N2O2S2 (±0.03 eV)**

isomer	ΔH relative to the lowest isomer listed (eV)
O=S(=O)(N[C@H]1CS1)[C@H]1CCCNCC1	1.240
NS(=O)(=O)[C@H]1CCCN[C@@H]2CCS[C@@H]21	0.146
NS(=O)(=O)[C@]12CCCN[C@H]1SCCC2	0.000

**C6H8N2O2 (±0.02 eV)**

isomer	ΔH relative to the lowest isomer listed (eV)
NC(=O)/C=C/C=N/[C@H]1CO1	1.155
CC(=O)N/C=C\[C@H](O)C#N	0.070
CN(/C=C/C(=O)O)CC#N	0.000

**C7H12O4S (±0.01 eV)**

isomer	ΔH relative to the lowest isomer listed (eV)
C=C[C@H]1CO[C@H](OS(C)(=O)=O)C1	0.020
C=C[C@H]1CO[C@@H](OS(C)(=O)=O)C1	0.000

**C11H16O2S (±0.01 eV)**

isomer	ΔH relative to the lowest isomer listed (eV)
CS[C@H](O)[C@H](O)Cc1ccc(C)cc1	0.013
CS[C@H](O)[C@@H](O)Cc1ccc(C)cc1	0.000

**C11H14N6O2S (±0.013 eV)**

isomer	ΔH relative to the lowest isomer listed (eV)
N#C[C@H]1CCN[C@H]1/N=N\C(=O)c1scc(NO)c1CN	0.211
N#C[C@H]1CCN[C@@H]1/N=N\C(=O)c1scc(NO)c1CN	0.167
N#C[C@H]1CCN[C@@H]1/N=N/C(=O)c1scc(NO)c1CN	0.022
N#C[C@H]1CCN[C@H]1/N=N/C(=O)c1scc(NO)c1CN	0.000